Tautomeric equilibria (calculated, gas phase, 298.15 K, from a machine-learned potential, ±0.6 kcal/mol):

{"tautomer_a": "CC(C)(C)C1CC(CO)CCC1=O", "tautomer_b": "CC(C)(C)C1=C(O)CCC(CO)C1", "delta_h_a_to_b_kcal_per_mol": 11.7, "delta_g_a_to_b_kcal_per_mol": 11.4}
{"tautomer_a": "CC(C)(C)C1CC(CO)CCC1=O", "tautomer_b": "CC(C)(C)C1CC(CO)CC=C1O", "delta_h_a_to_b_kcal_per_mol": 11.2, "delta_g_a_to_b_kcal_per_mol": 11.4}